Bond lengths and angles (computed, isolated molecules, atoms numbered as in the SMILES, hydrogens last):

CNc1cccnc1C(=O)OC:

{"bond": "C1-N2", "length_angstrom": 1.439}
{"bond": "N2-C3", "length_angstrom": 1.355}
{"bond": "C3:C4", "length_angstrom": 1.409}
{"bond": "C4:C5", "length_angstrom": 1.378}
{"bond": "C5:C6", "length_angstrom": 1.395}
{"bond": "C6:N7", "length_angstrom": 1.324}
{"bond": "N7:C8", "length_angstrom": 1.337}
{"bond": "C8-C9", "length_angstrom": 1.483}
{"bond": "C9=O10", "length_angstrom": 1.219}
{"bond": "C9-O11", "length_angstrom": 1.329}
{"bond": "O11-C12", "length_angstrom": 1.430}
{"bond": "C8:C3", "length_angstrom": 1.420}

{"angle": "C1-N2-C3", "value_degrees": 123.0}
{"angle": "N2-C3-C4", "value_degrees": 121.0}
{"angle": "N2-C3-C8", "value_degrees": 122.7}
{"angle": "C4-C3-C8", "value_degrees": 116.2}
{"angle": "C3-C4-C5", "value_degrees": 119.7}
{"angle": "C4-C5-C6", "value_degrees": 119.4}
{"angle": "C5-C6-N7", "value_degrees": 122.3}
{"angle": "C6-N7-C8", "value_degrees": 119.2}
{"angle": "N7-C8-C9", "value_degrees": 116.6}
{"angle": "N7-C8-C3", "value_degrees": 123.3}
{"angle": "C9-C8-C3", "value_degrees": 120.1}
{"angle": "C8-C9-O10", "value_degrees": 123.9}
{"angle": "C8-C9-O11", "value_degrees": 113.6}
{"angle": "O10-C9-O11", "value_degrees": 122.4}

N[C@@H]1CCOCN1/C=C/[C@@H]1CCCCN1:

{"bond": "N1-C2", "length_angstrom": 1.450}
{"bond": "C2-C3", "length_angstrom": 1.519}
{"bond": "C3-C4", "length_angstrom": 1.524}
{"bond": "C4-O5", "length_angstrom": 1.431}
{"bond": "O5-C6", "length_angstrom": 1.412}
{"bond": "C6-N7", "length_angstrom": 1.439}
{"bond": "N7-C8", "length_angstrom": 1.390}
{"bond": "C8=C9", "length_angstrom": 1.341}
{"bond": "C9-C10", "length_angstrom": 1.503}
{"bond": "C10-C11", "length_angstrom": 1.532}
{"bond": "C11-C12", "length_angstrom": 1.525}
{"bond": "C12-C13", "length_angstrom": 1.525}
{"bond": "C13-C14", "length_angstrom": 1.525}
{"bond": "C14-N15", "length_angstrom": 1.460}
{"bond": "N7-C2", "length_angstrom": 1.465}
{"bond": "N15-C10", "length_angstrom": 1.462}

{"angle": "N1-C2-C3", "value_degrees": 110.1}
{"angle": "N1-C2-N7", "value_degrees": 114.7}
{"angle": "C3-C2-N7", "value_degrees": 108.7}
{"angle": "C2-C3-C4", "value_degrees": 111.0}
{"angle": "C3-C4-O5", "value_degrees": 112.8}
{"angle": "C4-O5-C6", "value_degrees": 112.0}
{"angle": "O5-C6-N7", "value_degrees": 112.6}
{"angle": "C6-N7-C8", "value_degrees": 117.1}
{"angle": "C6-N7-C2", "value_degrees": 114.8}
{"angle": "C8-N7-C2", "value_degrees": 117.5}
{"angle": "N7-C8-C9", "value_degrees": 127.3}
{"angle": "C8-C9-C10", "value_degrees": 123.1}
{"angle": "C9-C10-C11", "value_degrees": 110.7}
{"angle": "C9-C10-N15", "value_degrees": 111.2}

N[C@@H]1CCOCN1/C=C/[C@H]1CCCCN1:

{"bond": "N1-C2", "length_angstrom": 1.448}
{"bond": "C2-C3", "length_angstrom": 1.522}
{"bond": "C3-C4", "length_angstrom": 1.520}
{"bond": "C4-O5", "length_angstrom": 1.430}
{"bond": "O5-C6", "length_angstrom": 1.415}
{"bond": "C6-N7", "length_angstrom": 1.432}
{"bond": "N7-C8", "length_angstrom": 1.387}
{"bond": "C8=C9", "length_angstrom": 1.341}
{"bond": "C9-C10", "length_angstrom": 1.500}
{"bond": "C10-C11", "length_angstrom": 1.528}
{"bond": "C11-C12", "length_angstrom": 1.526}
{"bond": "C12-C13", "length_angstrom": 1.524}
{"bond": "C13-C14", "length_angstrom": 1.525}
{"bond": "C14-N15", "length_angstrom": 1.459}
{"bond": "N7-C2", "length_angstrom": 1.464}
{"bond": "N15-C10", "length_angstrom": 1.468}

{"angle": "N1-C2-C3", "value_degrees": 110.5}
{"angle": "N1-C2-N7", "value_degrees": 115.4}
{"angle": "C3-C2-N7", "value_degrees": 108.4}
{"angle": "C2-C3-C4", "value_degrees": 110.0}
{"angle": "C3-C4-O5", "value_degrees": 112.8}
{"angle": "C4-O5-C6", "value_degrees": 112.4}
{"angle": "O5-C6-N7", "value_degrees": 113.5}
{"angle": "C6-N7-C8", "value_degrees": 118.8}
{"angle": "C6-N7-C2", "value_degrees": 115.5}
{"angle": "C8-N7-C2", "value_degrees": 118.9}
{"angle": "N7-C8-C9", "value_degrees": 126.8}
{"angle": "C8-C9-C10", "value_degrees": 124.5}
{"angle": "C9-C10-C11", "value_degrees": 114.9}
{"angle": "C9-C10-N15", "value_degrees": 108.1}

CC[C@@H]1C[C@@H](CN)C[C@@H](C(C)C)C1:

{"bond": "C1-C2", "length_angstrom": 1.523}
{"bond": "C2-C3", "length_angstrom": 1.531}
{"bond": "C3-C4", "length_angstrom": 1.529}
{"bond": "C4-C5", "length_angstrom": 1.523}
{"bond": "C5-C6", "length_angstrom": 1.529}
{"bond": "C6-N7", "length_angstrom": 1.459}
{"bond": "C5-C8", "length_angstrom": 1.527}
{"bond": "C8-C9", "length_angstrom": 1.530}
{"bond": "C9-C10", "length_angstrom": 1.537}
{"bond": "C10-C11", "length_angstrom": 1.527}
{"bond": "C10-C12", "length_angstrom": 1.527}
{"bond": "C9-C13", "length_angstrom": 1.531}
{"bond": "C13-C3", "length_angstrom": 1.531}

{"angle": "C1-C2-C3", "value_degrees": 113.8}
{"angle": "C2-C3-C4", "value_degrees": 113.4}
{"angle": "C2-C3-C13", "value_degrees": 111.4}
{"angle": "C4-C3-C13", "value_degrees": 109.7}
{"angle": "C3-C4-C5", "value_degrees": 112.3}
{"angle": "C4-C5-C6", "value_degrees": 112.1}
{"angle": "C4-C5-C8", "value_degrees": 110.0}
{"angle": "C6-C5-C8", "value_degrees": 110.0}
{"angle": "C5-C6-N7", "value_degrees": 116.9}
{"angle": "C5-C8-C9", "value_degrees": 113.5}
{"angle": "C8-C9-C10", "value_degrees": 112.0}
{"angle": "C8-C9-C13", "value_degrees": 109.4}
{"angle": "C10-C9-C13", "value_degrees": 111.6}
{"angle": "C9-C10-C11", "value_degrees": 112.0}

CC[C@@H]1C[C@@H](CN)C[C@H](C(C)C)C1:

{"bond": "C1-C2", "length_angstrom": 1.523}
{"bond": "C2-C3", "length_angstrom": 1.527}
{"bond": "C3-C4", "length_angstrom": 1.525}
{"bond": "C4-C5", "length_angstrom": 1.526}
{"bond": "C5-C6", "length_angstrom": 1.533}
{"bond": "C6-N7", "length_angstrom": 1.459}
{"bond": "C5-C8", "length_angstrom": 1.530}
{"bond": "C8-C9", "length_angstrom": 1.531}
{"bond": "C9-C10", "length_angstrom": 1.538}
{"bond": "C10-C11", "length_angstrom": 1.527}
{"bond": "C10-C12", "length_angstrom": 1.527}
{"bond": "C9-C13", "length_angstrom": 1.530}
{"bond": "C13-C3", "length_angstrom": 1.527}

{"angle": "C1-C2-C3", "value_degrees": 114.3}
{"angle": "C2-C3-C4", "value_degrees": 110.4}
{"angle": "C2-C3-C13", "value_degrees": 112.1}
{"angle": "C4-C3-C13", "value_degrees": 109.9}
{"angle": "C3-C4-C5", "value_degrees": 112.9}
{"angle": "C4-C5-C6", "value_degrees": 113.2}
{"angle": "C4-C5-C8", "value_degrees": 110.1}
{"angle": "C6-C5-C8", "value_degrees": 111.0}
{"angle": "C5-C6-N7", "value_degrees": 116.4}
{"angle": "C5-C8-C9", "value_degrees": 113.7}
{"angle": "C8-C9-C10", "value_degrees": 111.6}
{"angle": "C8-C9-C13", "value_degrees": 109.6}
{"angle": "C10-C9-C13", "value_degrees": 111.8}
{"angle": "C9-C10-C11", "value_degrees": 112.0}

CP(C)/C=C/OCc1ccc(F)cc1:

{"bond": "C1-P2", "length_angstrom": 1.839}
{"bond": "P2-C3", "length_angstrom": 1.839}
{"bond": "P2-C4", "length_angstrom": 1.805}
{"bond": "C4=C5", "length_angstrom": 1.339}
{"bond": "C5-O6", "length_angstrom": 1.354}
{"bond": "O6-C7", "length_angstrom": 1.420}
{"bond": "C7-C8", "length_angstrom": 1.507}
{"bond": "C8:C9", "length_angstrom": 1.392}
{"bond": "C9:C10", "length_angstrom": 1.391}
{"bond": "C10:C11", "length_angstrom": 1.382}
{"bond": "C11-F12", "length_angstrom": 1.343}
{"bond": "C11:C13", "length_angstrom": 1.384}
{"bond": "C13:C14", "length_angstrom": 1.389}
{"bond": "C14:C8", "length_angstrom": 1.393}

{"angle": "C1-P2-C3", "value_degrees": 98.3}
{"angle": "C1-P2-C4", "value_degrees": 99.2}
{"angle": "C3-P2-C4", "value_degrees": 99.8}
{"angle": "P2-C4-C5", "value_degrees": 119.1}
{"angle": "C4-C5-O6", "value_degrees": 128.3}
{"angle": "C5-O6-C7", "value_degrees": 116.8}
{"angle": "O6-C7-C8", "value_degrees": 113.2}
{"angle": "C7-C8-C9", "value_degrees": 120.2}
{"angle": "C7-C8-C14", "value_degrees": 120.6}
{"angle": "C9-C8-C14", "value_degrees": 119.2}
{"angle": "C8-C9-C10", "value_degrees": 121.0}
{"angle": "C9-C10-C11", "value_degrees": 118.3}
{"angle": "C10-C11-F12", "value_degrees": 118.9}
{"angle": "C10-C11-C13", "value_degrees": 122.3}